# Calculated proton affinities (isolated molecules, 298.15 K, ±0.03 eV)

## COP(=O)(CC(=O)OCN(C)C)OC

ion formed: atom, proton affinity (eV)
COP(=O)(CC(=O)OC[NH+](C)C)OC: N, 10.237

## CC(=O)Oc1cc2cccc(N)c2[nH]1

CC(=O)Oc1cc2cccc([NH3+])c2[nH]1: N, 9.281
CC(=[OH+])Oc1cc2cccc(N)c2[nH]1: O, 8.577

## Cc1ncc(CN)cn1

Cc1ncc(CN)c[nH+]1: N, 9.726
Cc1ncc(C[NH3+])cn1: N, 9.238